**Computed conformers (gas phase, atoms numbered as in the SMILES, hydrogens last, machine-learned potential, ±0.1 kcal/mol)**

Oc1ncccc1CCl

conformer: shape | energy above the lowest (kcal/mol)
- 1: H10-O1-C2-N3 0°; C6-C7-C8-Cl9 -95° | 0.00
- 2: H10-O1-C2-N3 159°; C6-C7-C8-Cl9 -118° | 3.99

CC#C/C=C\c1ccc(F)cc1

- 1: C4-C5-C6-C7 -6° | 0.00
- 2: C4-C5-C6-C7 175° | 0.00

COC/C=C/C(=O)COC

- 1: C1-O2-C3-C4 180°; O2-C3-C4-C5 1°; C4-C5-C6-O7 1°; C5-C6-C8-O9 15°; C6-C8-O9-C10 -180° | 0.00
- 2: C1-O2-C3-C4 -180°; O2-C3-C4-C5 1°; C4-C5-C6-O7 0°; C5-C6-C8-O9 177°; C6-C8-O9-C10 74° | 0.06
- 3: C1-O2-C3-C4 179°; O2-C3-C4-C5 0°; C4-C5-C6-O7 173°; C5-C6-C8-O9 -48°; C6-C8-O9-C10 -66° | 0.25
- 4: C1-O2-C3-C4 -82°; O2-C3-C4-C5 -7°; C4-C5-C6-O7 2°; C5-C6-C8-O9 4°; C6-C8-O9-C10 180° | 0.50
- 5: C1-O2-C3-C4 179°; O2-C3-C4-C5 -1°; C4-C5-C6-O7 178°; C5-C6-C8-O9 178°; C6-C8-O9-C10 75° | 1.12

c1ccc(CC2CCC2)cc1 (benzylcyclobutane)

- 1: C3-C4-C5-C6 -94°; C4-C5-C6-C7 174° | 0.00
- 2: C3-C4-C5-C6 -89°; C4-C5-C6-C7 -54° | 0.41
- 3: C3-C4-C5-C6 -77°; C4-C5-C6-C7 -75° | 0.74
- 4: C3-C4-C5-C6 -90°; C4-C5-C6-C7 51° | 1.40

CC(C)[C@]1(S(C)(=O)=O)CS[C@H](S(N)(=O)=O)C[C@H]1B(O)OC(N)=O

- 1: C1-C2-C4-S5 -55°; C2-C4-S5-C6 72°; S10-C11-S12-N13 61°; C11-S12-N13-H37 121°; C16-C17-B18-O19 -115°; C2 on C4 axial; S5 on C4 equatorial; S12 on C11 equatorial; B18 on C17 axial; hydrogen bond O19-H···O23 1.82 Å | 0.00
- 2: C1-C2-C4-S5 -50°; C2-C4-S5-C6 -158°; S10-C11-S12-N13 58°; C11-S12-N13-H37 -67°; C16-C17-B18-O19 -145°; C2 on C4 axial; S5 on C4 equatorial; S12 on C11 equatorial; B18 on C17 axial; hydrogen bond O19-H···O7 1.91 Å | 5.32

CC(C)[C@]1(S(C)(=O)=O)CS[C@H](S(N)(=O)=O)C[C@@H]1B(O)OC(N)=O

- 1: C1-C2-C4-S5 67°; C2-C4-S5-C6 28°; S10-C11-S12-N13 53°; C11-S12-N13-H37 -61°; C16-C17-B18-O19 -166°; hydrogen bond O19-H···O23 1.78 Å | 0.00
- 2: C1-C2-C4-S5 71°; C2-C4-S5-C6 -103°; S10-C11-S12-N13 57°; C11-S12-N13-H37 131°; C16-C17-B18-O19 -161°; hydrogen bond O19-H···O23 1.83 Å | 3.85
- 3: C1-C2-C4-S5 -82°; C2-C4-S5-C6 45°; S10-C11-S12-N13 -64°; C11-S12-N13-H37 -71°; C16-C17-B18-O19 -12°; C2 on C4 axial; S5 on C4 equatorial; S12 on C11 equatorial; B18 on C17 equatorial; hydrogen bond O19-H···O23 1.83 Å | 5.28
- 4: C1-C2-C4-S5 -165°; C2-C4-S5-C6 -51°; S10-C11-S12-N13 -63°; C11-S12-N13-H37 -70°; C16-C17-B18-O19 -62°; C2 on C4 axial; S5 on C4 equatorial; S12 on C11 equatorial; B18 on C17 equatorial; hydrogen bond O19-H···O23 1.80 Å | 6.36
- 5: C1-C2-C4-S5 -82°; C2-C4-S5-C6 160°; S10-C11-S12-N13 57°; C11-S12-N13-H37 -67°; C16-C17-B18-O19 -125°; C2 on C4 axial; S5 on C4 equatorial; S12 on C11 equatorial; B18 on C17 equatorial | 11.19